# Bonds broken and formed, computed (isolated molecules, 298.15 K, bond dissociation enthalpies in kcal/mol, ±0.4 kcal/mol)

C=CCC=CO + CCl -> C=CCC=COC + Cl: ΔH 3.0 kcal/mol
  broken: O-H in C=CCC=CO 83.0, C-Cl in CCl 83.6
  formed: O-C in C=CCC=COC 60.6, H-Cl in Cl 103.0

BCO + F -> OCBF + [H][H]: ΔH -33.0 kcal/mol
  broken: B-H in BCO 104.0, F-H in F 136.3
  formed: B-F in OCBF 169.2, H-H in [H][H] 104.1

CCC1CC(C#N)CO1 + Br -> N#CC1COC(Br)C1 + CC: ΔH 3.9 kcal/mol
  broken: C-C in CCC1CC(C#N)CO1 86.3, Br-H in Br 87.2
  formed: C-Br in N#CC1COC(Br)C1 68.6, C-H in CC 101.0

O=C(O)C=CO + O -> O=C(O)C=C(O)O + [H][H]: ΔH 5.4 kcal/mol
  broken: C-H in O=C(O)C=CO 110.4, O-H in O 118.6
  formed: C-O in O=C(O)C=C(O)O 119.5, H-H in [H][H] 104.1